# Calculated conformers (gas phase, atoms numbered as in the SMILES, hydrogens last, from a machine-learned potential, ±0.004 eV)

## C[Si](C)(C)N(O)c1cc2ccncc2[nH]1

conformer	shape	ΔE (eV)
1	C1-Si2-N5-O6 -178°; Si2-N5-O6-H25 120°; Si2-N5-C7-C8 -68°	0.000
2	C1-Si2-N5-O6 -61°; Si2-N5-O6-H25 -125°; Si2-N5-C7-C8 -119°	0.059
3	C1-Si2-N5-O6 -177°; Si2-N5-O6-H25 -100°; Si2-N5-C7-C8 168°	0.132

## C[Si](C)(C)N(O)c1cn[nH]n1

conformer	shape	ΔE (eV)
1	C1-Si2-N5-O6 45°; Si2-N5-O6-H21 -108°; Si2-N5-C7-C8 -154°	0.000
2	C1-Si2-N5-O6 -60°; Si2-N5-O6-H21 136°; Si2-N5-C7-C8 -17°	0.089
3	C1-Si2-N5-O6 -179°; Si2-N5-O6-H21 170°; Si2-N5-C7-C8 -28°	0.093

## C[Si](C)(C)N(O)c1nc(C#N)cnc1C=O

conformer	shape	ΔE (eV)
1	C1-Si2-N5-O6 -91°; Si2-N5-O6-H26 -125°; Si2-N5-C7-N8 -5°; N13-C14-C15-O16 164°; hydrogen bond O6-H···O16 1.71 Å	0.000
2	C1-Si2-N5-O6 34°; Si2-N5-O6-H26 -149°; Si2-N5-C7-N8 141°; N13-C14-C15-O16 173°; hydrogen bond O6-H···N8 1.86 Å	0.197

## C[Si](C)(C)N(c1ccc(C#N)s1)[C@H]1CC[C@H]2CCC[C@]21/C=N/O

conformer	shape	ΔE (eV)
1	C1-Si2-N5-C6 22°; Si2-N5-C6-C7 -95°; Si2-N5-C13-C14 40°; C19-C20-C21-N22 -4°; C21-N22-O23-H48 -178°	0.000
2	C1-Si2-N5-C6 164°; Si2-N5-C6-C7 -111°; Si2-N5-C13-C14 133°; C19-C20-C21-N22 -123°; C21-N22-O23-H48 -178°	0.021
3	C1-Si2-N5-C6 -136°; Si2-N5-C6-C7 116°; Si2-N5-C13-C14 2°; C19-C20-C21-N22 -6°; C21-N22-O23-H48 -177°	0.034
4	C1-Si2-N5-C6 26°; Si2-N5-C6-C7 -92°; Si2-N5-C13-C14 36°; C19-C20-C21-N22 -152°; C21-N22-O23-H48 -180°	0.046
5	C1-Si2-N5-C6 71°; Si2-N5-C6-C7 -74°; Si2-N5-C13-C14 -35°; C19-C20-C21-N22 1°; C21-N22-O23-H48 178°	0.052

## C[Si](C)(C)N(c1ccc(C#N)s1)[C@H]1CC[C@H]2CCC[C@@]21/C=N\O

conformer	shape	ΔE (eV)
1	C1-Si2-N5-C6 -92°; Si2-N5-C6-C7 -103°; Si2-N5-C13-C14 48°; C19-C20-C21-N22 2°; C21-N22-O23-H48 179°	0.000
2	C1-Si2-N5-C6 145°; Si2-N5-C6-C7 77°; Si2-N5-C13-C14 -18°; C19-C20-C21-N22 -57°; C21-N22-O23-H48 177°	0.000
3	C1-Si2-N5-C6 37°; Si2-N5-C6-C7 -94°; Si2-N5-C13-C14 159°; C19-C20-C21-N22 -23°; C21-N22-O23-H48 -179°	0.050

## C[Si](C)(C)N(c1ccc(C#N)s1)[C@H]1CC[C@@H]2CCC[C@]21/C=N/O

conformer	shape	ΔE (eV)
1	C1-Si2-N5-C6 -19°; Si2-N5-C6-C7 -83°; Si2-N5-C13-C14 131°; C19-C20-C21-N22 137°; C21-N22-O23-H48 179°	0.000
2	C1-Si2-N5-C6 -57°; Si2-N5-C6-C7 -83°; Si2-N5-C13-C14 149°; C19-C20-C21-N22 6°; C21-N22-O23-H48 180°	0.042
3	C1-Si2-N5-C6 -173°; Si2-N5-C6-C7 84°; Si2-N5-C13-C14 148°; C19-C20-C21-N22 5°; C21-N22-O23-H48 180°	0.051
4	C1-Si2-N5-C6 -96°; Si2-N5-C6-C7 -60°; Si2-N5-C13-C14 17°; C19-C20-C21-N22 138°; C21-N22-O23-H48 178°	0.054